# Conformers of CCc1nnc(O[C@@H](c2ccccc2)[C@H](O)C#N)s1 (calculated, gas phase, atoms numbered as in the SMILES, hydrogens last, ±0.1 kcal/mol)

| conformer | shape | ΔE (kcal/mol) |
| --- | --- | --- |
| 1 | C1-C2-C3-N4 112°; N5-C6-O7-C8 5°; C6-O7-C8-C9 172°; O7-C8-C9-C10 45°; O7-C8-C15-O16 97°; hydrogen bond O16-H···N5 1.86 Å | 0.00 |
| 2 | C1-C2-C3-N4 108°; N5-C6-O7-C8 8°; C6-O7-C8-C9 76°; O7-C8-C9-C10 36°; O7-C8-C15-O16 63° | 1.78 |
| 3 | C1-C2-C3-N4 109°; N5-C6-O7-C8 0°; C6-O7-C8-C9 162°; O7-C8-C9-C10 32°; O7-C8-C15-O16 -64° | 1.94 |
| 4 | C1-C2-C3-N4 -1°; N5-C6-O7-C8 2°; C6-O7-C8-C9 162°; O7-C8-C9-C10 34°; O7-C8-C15-O16 -64° | 2.18 |
| 5 | C1-C2-C3-N4 110°; N5-C6-O7-C8 7°; C6-O7-C8-C9 75°; O7-C8-C9-C10 32°; O7-C8-C15-O16 -68° | 2.57 |